**Reaction enthalpies from bond strengths (computed, gas phase, 298.15 K, bond dissociation enthalpies in kJ/mol, machine-learned potential, ±2 kJ/mol)**

CC(=O)OC1CCN(Br)CC1 + O -> CC(=O)OC1CCN(O)CC1 + Br; broken N-Br in CC(=O)OC1CCN(Br)CC1 204.4, O-H in O 496.4; formed N-O in CC(=O)OC1CCN(O)CC1 265.6, Br-H in Br 364.7; ΔH 700.8 - 630.3 = 70.5 kJ/mol